# Electron affinities of radicals, calculated (isolated molecules, 298.15 K, machine-learned potential, ±1.9 kJ/mol)

radical: anion | electron affinity (kJ/mol)
- COc1c[nH]c([O])n1: COc1c[nH]c([O-])n1 | 171
- COC1=C[N]C(O)=N1: COc1c[n-]c(O)n1 | 181